## Calculated bonds broken and formed (isolated molecules, 298.15 K, bond dissociation enthalpies in kJ/mol, machine-learned potential, ±2 kJ/mol)

CCCOC(=O)C(N)S(C)(=O)=O + OO (hydrogen peroxide) -> CCCOC(=O)C(N)O + CS(=O)(=O)O; broken C-S in CCCOC(=O)C(N)S(C)(=O)=O 219.4, O-O in OO (hydrogen peroxide) 209.5; formed C-O in CCCOC(=O)C(N)O 337.3, S-O in CS(=O)(=O)O 378.3; ΔH 428.9 - 715.6 = -286.7 kJ/mol